## Reaction thermochemistry (calculated, isolated molecules, 298.15 K, ±2 kJ/mol)

reaction: type | reaction enthalpy (kJ/mol) | Gibbs energy of reaction (kJ/mol) | log10 K
CSCOCN + chlorine, ClCl -> CSC(Cl)OCN + hydrogen chloride, Cl: chlorination of a saturated carbon | -126 | -122 | 21.4
CSCOCN + chlorine, ClCl -> CSCOC(N)Cl + hydrogen chloride, Cl: chlorination of a saturated carbon | -147 | -143 | 25.0
CSCOCN + hydrogen peroxide, OO -> CS(=O)COCN + water, O: oxidation of the sulfur atom with hydrogen peroxide | -219 | -209 | 36.6